**Proton affinities, calculated (gas phase, 298.15 K, machine-learned potential, ±0.6 kcal/mol)**

C#CCNS(=O)(=O)c1cccc(C2CC2)c1

ion formed: atom | proton affinity (kcal/mol)
- C#CCNS(=O)(=[OH+])c1cccc(C2CC2)c1: O | 197.5

O=C(NCO)NCc1ccccc1

- OCNC(=[OH+])NCc1ccccc1: O | 220.2